Calculated isomers (isolated molecules, 298.15 K, ±1.2 kJ/mol)

C5H3ClF5N5O

isomer: enthalpy above the lowest of these (kJ/mol)
O/C(=C\NC(F)(F)F)n1nnc(C(F)(F)Cl)n1: 0
O/C(=C/NC(F)(F)F)n1nnc(C(F)(F)Cl)n1: 4

C11H20O4

COC(=O)[C@@H]1CC[C@](OC)(C(C)C)CO1: 0
COC(=O)[C@@H]1CC[C@@](OC)(C(C)C)CO1: 9

C11H12FN

FC/C=C/[C@@H]1C[C@@H]1c1ccncc1: 0
FC/C=C\[C@@H]1C[C@H]1c1ccncc1: 1
FC/C=C/[C@@H]1C[C@H]1c1ccncc1: 5
FC/C=C\[C@@H]1C[C@@H]1c1ccncc1: 7

C6H10BrNO2

CN(C)C(=O)CCC(=O)Br: 0
C=C[C@@H](CN)OC(=O)CBr: 88

C15H25N3S

c1nc2c([nH]1)SC[C@@H](C[C@H]1CCCCNC1)CCC2: 0
c1nc2c([nH]1)SC[C@@H](C[C@@H]1CCCCNC1)CCC2: 10

C7H13NO

C=C[C@@H](C)CCC(N)=O: 0
C=C(C)CC(=O)NCC: 8
CC(C)(C)C1=NCCO1: 24
NC[C@@H]1CCC[C@H]1C=O: 40
CC(=O)C/C=C\CCN: 72
CCCC(=O)/C=C/CN: 73
C=COCC(=C)N(C)C: 205
OC[N@@]1C[C@@H]1C1CCC1: 216

C6H7FO

CC(=O)[C@@H]1C=C(F)C1: 0
O=C/C(=C/F)C1CC1: 17
O=C/C=C/[C@@H]1C[C@@H]1F: 22
C#CC[C@@H]1O[C@H]1CF: 144

C11H18O3S

C=C[C@@H](OC/C=C/C1CCC1)S(C)(=O)=O: 0
C=C[C@@H](OC/C=C\C1CCC1)S(C)(=O)=O: 1